**Bonds broken and formed (computed, gas phase, 298.15 K, bond dissociation enthalpies in kcal/mol, from a machine-learned potential, ±0.6 kcal/mol)**

CN(C)CC=CCC(C)(C)C + bromine, BrBr → hydrogen bromide, Br + CN(C)CC=C(Br)CC(C)(C)C; broken H-C in CN(C)CC=CCC(C)(C)C 107.7, Br-Br in bromine, BrBr 46.0; formed H-Br in hydrogen bromide, Br 87.2, C-Br in CN(C)CC=C(Br)CC(C)(C)C 78.1; ΔH 153.7 - 165.3 = -11.6 kcal/mol

CN(C)CC=CCC1CC1 + hydrogen peroxide, OO → hydroxycyclopropane, OC1CC1 + CN(C)CC=CCO; broken C-C in CN(C)CC=CCC1CC1 84.0, O-O in hydrogen peroxide, OO 50.1; formed C-O in hydroxycyclopropane, OC1CC1 102.7, C-O in CN(C)CC=CCO 80.3; ΔH 134.1 - 183.0 = -48.9 kcal/mol